**Vibrations, computed (isolated molecules, harmonic)**

**C[Si](C)(C)[C@H](O)CCF, C6H15FOSi**

Frequencies (harmonic, cm-1): 43, 52, 100, 130, 138, 152, 163, 176, 186, 202, 207, 271, 284, 326, 428, 454, 476, 620, 678, 688, 703, 713, 764, 782, 840, 864, 867, 878, 943, 957, 1078, 1086, 1095, 1205, 1251, 1277, 1286, 1288, 1294, 1321, 1388, 1403, 1426, 1456, 1459, 1462, 1462, 1469, 1472, 1479, 1520, 2941, 3026, 3028, 3030, 3031, 3057, 3084, 3107, 3110, 3111, 3112, 3117, 3119, 3124, 3816
Zero-point energy: 127.3 kcal/mol
Entropy at 298.15 K (vibrations below 60 cm^-1 counted as 60): 474.9 J/(mol K)
Rotational constants (GHz): 2.155, 0.731, 0.672

**O=C(Nc1cncs1)N(B(O)O)C1CCC1, C8H12BN3O3S**

Frequencies (harmonic, cm-1): 32, 37, 52, 79, 96, 108, 123, 172, 213, 249, 298, 306, 350, 372, 405, 446, 448, 459, 517, 532, 572, 614, 624, 675, 714, 728, 758, 764, 797, 799, 807, 833, 835, 866, 889, 924, 932, 977, 1009, 1038, 1064, 1076, 1120, 1147, 1161, 1204, 1230, 1246, 1260, 1264, 1269, 1285, 1293, 1311, 1326, 1369, 1393, 1447, 1456, 1478, 1484, 1496, 1522, 1529, 1600, 1706, 3063, 3076, 3077, 3095, 3130, 3144, 3183, 3213, 3225, 3618, 3652, 3867
Zero-point energy: 136.6 kcal/mol
Entropy at 298.15 K (vibrations below 60 cm^-1 counted as 60): 517.3 J/(mol K)
Rotational constants (GHz): 0.920, 0.268, 0.216

**O=Cc1ccc2ccc(-c3ccccc3)cc2n1, C16H11NO**

Frequencies (harmonic, cm-1): 43, 60, 78, 87, 154, 169, 186, 250, 283, 297, 341, 390, 411, 419, 447, 492, 519, 573, 601, 623, 625, 636, 680, 710, 719, 770, 773, 798, 801, 819, 859, 870, 919, 936, 942, 970, 985, 990, 1002, 1007, 1017, 1021, 1039, 1060, 1103, 1132, 1167, 1174, 1202, 1214, 1245, 1269, 1299, 1313, 1331, 1356, 1367, 1386, 1412, 1456, 1477, 1489, 1531, 1550, 1603, 1628, 1639, 1653, 1669, 1760, 2984, 3178, 3180, 3183, 3184, 3192, 3198, 3200, 3202, 3210, 3219
Zero-point energy: 141.1 kcal/mol
Entropy at 298.15 K (vibrations below 60 cm^-1 counted as 60): 487.8 J/(mol K)
Rotational constants (GHz): 1.267, 0.190, 0.168

**COC(=O)C[C@](O)(C#N)CO, C6H9NO4**

Frequencies (harmonic, cm-1): 33, 75, 102, 118, 150, 167, 184, 220, 246, 303, 352, 368, 384, 427, 457, 585, 603, 629, 639, 726, 777, 902, 919, 969, 1034, 1078, 1101, 1124, 1160, 1186, 1217, 1235, 1265, 1299, 1389, 1393, 1410, 1440, 1462, 1485, 1499, 1507, 1512, 1768, 2278, 3059, 3064, 3073, 3128, 3144, 3159, 3191, 3690, 3822
Zero-point energy: 97.9 kcal/mol
Entropy at 298.15 K (vibrations below 60 cm^-1 counted as 60): 448.5 J/(mol K)
Rotational constants (GHz): 1.855, 0.663, 0.652

**N#C[C@H]1C[C@H](C(F)(F)F)C(=O)O1, C6H4F3NO2**

Frequencies (harmonic, cm-1): 52, 65, 84, 140, 167, 232, 279, 320, 352, 464, 492, 514, 547, 577, 602, 690, 723, 779, 827, 854, 929, 989, 1034, 1066, 1104, 1144, 1190, 1212, 1236, 1293, 1299, 1310, 1353, 1385, 1419, 1502, 1884, 2296, 3082, 3093, 3129, 3164
Zero-point energy: 64.2 kcal/mol
Entropy at 298.15 K (vibrations below 60 cm^-1 counted as 60): 423.6 J/(mol K)
Rotational constants (GHz): 1.684, 0.661, 0.573

**N#C[C@H]1C[C@@H](C(F)(F)F)C(=O)O1, C6H4F3NO2**

Frequencies (harmonic, cm-1): 50, 66, 97, 136, 171, 225, 269, 319, 346, 464, 475, 518, 542, 567, 625, 634, 692, 744, 828, 881, 955, 1009, 1053, 1093, 1105, 1154, 1184, 1216, 1235, 1299, 1310, 1314, 1352, 1400, 1418, 1505, 1882, 2305, 3066, 3081, 3093, 3163
Zero-point energy: 64.1 kcal/mol
Entropy at 298.15 K (vibrations below 60 cm^-1 counted as 60): 423.9 J/(mol K)
Rotational constants (GHz): 1.760, 0.628, 0.527